Bonds broken and formed (calculated, gas phase, 298.15 K, bond dissociation enthalpies in kJ/mol, from a machine-learned potential, ±2 kJ/mol):

CC(C)(C)C=CC=O + BrBr (bromine) -> CC(C)(C)C=CBr + O=CBr
Broken: C-C in CC(C)(C)C=CC=O 410, Br-Br in BrBr (bromine) 192
Formed: C-Br in CC(C)(C)C=CBr 335, C-Br in O=CBr 283
ΔH = 602 - 618 = -16 kJ/mol